## Computed reaction enthalpies from bond strengths (isolated molecules, 298.15 K, bond dissociation enthalpies in kJ/mol, from a machine-learned potential, ±2 kJ/mol)

O=C1CC(F)CN1 + chlorine, ClCl -> O=C1CC(F)(Cl)CN1 + hydrogen chloride, Cl: ΔH -125.7 kJ/mol
  broken: C-H in O=C1CC(F)CN1 418.1, Cl-Cl in chlorine, ClCl 242.0
  formed: C-Cl in O=C1CC(F)(Cl)CN1 354.7, H-Cl in hydrogen chloride, Cl 431.1